## Reaction thermochemistry, calculated (isolated molecules, 298.15 K, machine-learned potential, ±3 kJ/mol)

reaction,heat of reaction (kJ/mol),ΔG (kJ/mol)
N#CCC1CCC=CC1O + methane (C) → acetonitrile (CC#N) + CC1CCC=CC1O,12,7
N#CCC1CCC=CC1O + water (O) → NC(=O)CC1CCC=CC1O,-76,-26
N#CCC1CCC=CC1O → N#CCC1=CC=CCC1 + water (O),33,-15
N#CCC1CCC=CC1O + hydrogen ([H][H]) → N#CCC1CCCCC1O,-124,-87
C=CC=C(CC#N)C(=O)C1CC1 + hydrogen ([H][H]) → C=CC=C(CC#N)C(=O)C(C)C,-146,-113
C=CC=C(CC#N)C(=O)C1CC1 + hydrogen ([H][H]) → C=CC=C(CC#N)C(=O)CCC,-143,-112
C=CC=C(CC#N)C(=O)C1CC1 + water (O) → C=CC=C(CC#N)C(O)(O)C1CC1,2,53
C=CC=C(CC#N)C(=O)C1CC1 + hydrogen ([H][H]) → C=CCC(CC#N)C(=O)C1CC1,-100,-65
CP(C)(=O)CC(=O)NCBr + hydrogen chloride (Cl) → CP(C)(=O)CC(=O)NCCl + hydrogen bromide (Br),10,9
CP(C)(=O)CC(=O)NCBr + methane (C) → CCP(C)(C)=O + O=CNCBr,65,50
CP(C)(=O)CC(=O)NCBr + methane (C) → CC(=O)NCBr + trimethylphosphine oxide (CP(C)(C)=O),27,14
CP(C)(=O)CC(=O)NCBr + chlorine (ClCl) → CP(C)(=O)CC(=O)NC(Cl)Br + hydrogen chloride (Cl),-103,-100
NCCOCS + chlorine (ClCl) → NC(Cl)COCS + hydrogen chloride (Cl),-141,-136
NCCOCS + methane (C) → ethylamine (CCN) + COCS,27,18
NCCOCS + chlorine (ClCl) → NCC(Cl)OCS + hydrogen chloride (Cl),-136,-134
NCCOCS + methane (C) → CCOCS + methylamine (CN),21,12
COC1CCC(S(C)(=O)=O)C(SC)C1 + chlorine (ClCl) → COC1CC(SC)C(S(C)(=O)=O)CC1Cl + hydrogen chloride (Cl),-129,-127
COC1CCC(S(C)(=O)=O)C(SC)C1 + hydrogen peroxide (OO) → COC1CCC(S(C)(=O)=O)C(S(C)=O)C1 + water (O),-220,-211
COC1CCC(S(C)(=O)=O)C(SC)C1 + chlorine (ClCl) → CSC1CC(OCCl)CCC1S(C)(=O)=O + hydrogen chloride (Cl),-130,-127
CC#CCC(=O)N(C)CCCl + methane (C) → CC#CCC(=O)N(C)C + chloroethane (CCCl),20,7
CC#CCC(=O)N(C)CCCl + hydrogen ([H][H]) → CC=CCC(=O)N(C)CCCl,-165,-124
CC#CCC(=O)N(C)CCCl + water (O) → CC#CCC(=O)O + CNCCCl,28,19
CC#CCC(=O)N(C)CCCl → C=CN(C)C(=O)CC#CC + hydrogen chloride (Cl),45,1